Calculated bonds broken and formed (gas phase, 298.15 K, bond dissociation enthalpies in kJ/mol, ±3 kJ/mol)

CS(=O)(=O)C1CC(C2CC2)OC1=O + OO (hydrogen peroxide) → CS(=O)(=O)O + O=C1OC(C2CC2)CC1O
Broken: S-C in CS(=O)(=O)C1CC(C2CC2)OC1=O 278, O-O in OO (hydrogen peroxide) 210
Formed: S-O in CS(=O)(=O)O 378, C-O in O=C1OC(C2CC2)CC1O 377
ΔH = 488 - 755 = -267 kJ/mol